## Enthalpies of isomers, calculated (isolated molecules, 298.15 K)

### C9H11BBrF6NO5 (±1.4 kJ/mol)

isomer	relative enthalpy (kJ/mol)
NC(=O)[C@@H]1C[C@@H](OC(F)(F)F)[C@](Br)(C(F)(F)F)[C@@](O)(B(O)O)C1	1
NC(=O)[C@@H]1C[C@H](OC(F)(F)F)[C@@](Br)(C(F)(F)F)[C@@](O)(B(O)O)C1	0
NC(=O)[C@@H]1C[C@@H](OC(F)(F)F)[C@](Br)(C(F)(F)F)[C@](O)(B(O)O)C1	30
NC(=O)[C@@H]1C[C@@H](OC(F)(F)F)[C@@](Br)(C(F)(F)F)[C@](O)(B(O)O)C1	17

### C8H13BO3Si (±2 kJ/mol)

isomer	relative enthalpy (kJ/mol)
Cc1ccc(CO[SiH2]B(O)O)cc1	0
COc1ccc([SiH2]CB(O)O)cc1	47
COc1ccc(C[SiH2]B(O)O)cc1	124
OB(O)[SiH2]OCCc1ccccc1	2

### C9H18O2Si (±2 kJ/mol)

isomer	relative enthalpy (kJ/mol)
C[Si](C)(C)COC(=O)CC1CC1	76
C[Si](C)(C)[C@@H](CC1CC1)C(=O)O	17
C=CC[C@@H](C[Si](C)(C)C)C(=O)O	0

### C5H5F3O2 (±0.8 kJ/mol)

isomer	relative enthalpy (kJ/mol)
O=C(O)[C@@H]1C[C@@H]1C(F)(F)F	20
O=C(O)[C@@H]1C[C@H]1C(F)(F)F	0

### C13H13NO (±3 kJ/mol)

isomer	relative enthalpy (kJ/mol)
C=C(C)CC(=O)Cc1ccc(C#N)cc1	0
N#CC/C=C/C(=O)CCc1ccccc1	12
C=CCCC(=O)Cc1ccc(C#N)cc1	14
N#CCC(=O)/C=C/CCc1ccccc1	12
CC#C/C=N\C(=O)Cc1ccc(C)cc1	113
C/N=C(/Cc1ccccc1)c1ccco1	48
N#Cc1ccc(CC(=O)CC2CC2)cc1	42
C#CCCC(=O)/N=C/c1ccc(C)cc1	111

### C14H21NO (±3 kJ/mol)

isomer	relative enthalpy (kJ/mol)
CCOc1ccc(N(C)C)c2c1[C@@H](C)CC2	12
CN[C@@H]1OCC[C@H]1CCCc1ccccc1	2
CO/C(CC(C)C)=N/CCc1ccccc1	0

### C13H16FN5O2S (±1.3 kJ/mol)

isomer	relative enthalpy (kJ/mol)
C=C[C@@H](N)c1cnnc2nc(C(C)(C)[C@H](F)NOC=O)sc12	3
C=C[C@@H](N)c1cnnc2nc(C(C)(C)[C@@H](F)NOC=O)sc12	0

### C14H25ClN2O4S (±1.3 kJ/mol)

isomer	relative enthalpy (kJ/mol)
CCOCCOC(=O)[C@@]1(C)N[C@@H](C(N)=O)S[C@H](Cl)[C@H]1C(C)C	8
CCOCCOC(=O)[C@@]1(C)N[C@@H](C(N)=O)S[C@H](Cl)[C@@H]1C(C)C	1
CCOCCOC(=O)[C@@]1(C)N[C@@H](C(N)=O)S[C@@H](Cl)[C@H]1C(C)C	17
CCOCCOC(=O)[C@@]1(C)N[C@H](C(N)=O)S[C@@H](Cl)[C@@H]1C(C)C	0